Geometry of NN[C@@H]1C[C@@H](CCCn2nnc(CCO)n2)C1, C10H20N6O, computed (isolated molecules, Å, at the energy minimum)

Rotational constants (GHz): 0.944, 0.154, 0.142

37
C10H20N6O
H -2.9586 0.9807 -3.8631
H 3.0553 1.7777 0.2257
C -1.2812 0.8592 -1.2655
H 0.0760 -0.4917 -0.3061
H -5.5310 1.2456 -3.2230
C -2.2798 -0.0708 -1.9914
H 0.6003 1.8158 0.5067
C 1.9186 -1.7451 3.8204
N 2.8827 -1.3355 0.4072
H 3.8859 -2.5387 4.1934
H 0.5501 -0.0291 -1.9311
H 2.8166 -3.8503 2.6079
C 2.2307 -1.2799 2.4402
N -3.9030 1.7712 -2.1281
H -4.0153 2.7101 -2.4960
C -2.7753 1.1430 -2.7953
C -1.4796 1.8837 -2.4098
N 2.0616 -0.0357 2.0031
H 2.9056 0.6029 -1.0954
H -1.7253 1.2401 -0.3456
H -0.7144 1.7690 -3.1790
H -3.0340 -0.5849 -1.4022
C 2.4421 0.9787 -0.1862
H 2.6417 -3.1120 5.3063
H -1.5769 2.9376 -2.1496
N 2.7325 -2.0837 1.4764
H 2.0004 -0.8951 4.4976
H 1.0594 2.2879 -1.1217
C 2.8449 -2.8707 4.2650
C 1.0160 1.4429 -0.4308
H -1.7593 -0.7860 -2.6294
C 0.1187 0.3529 -0.9998
N -5.0852 0.9994 -2.3451
O 2.6416 -4.0595 3.5331
H 0.8887 -2.1038 3.8587
H -5.7307 1.2067 -1.5972
N 2.4802 -0.1327 0.7499